Bond lengths and angles of CCCSSCS(C)(=O)=O, computed (isolated molecules, atoms numbered as in the SMILES, hydrogens last):

bond: length (Å)
C1-C2: 1.523
C2-C3: 1.516
C3-S4: 1.816
S4-S5: 2.030
S5-C6: 1.806
C6-S7: 1.787
S7-C8: 1.765
S7=O9: 1.434
S7=O10: 1.435
C1-H11: 1.090
C1-H12: 1.089
C1-H13: 1.090
C2-H14: 1.091
C2-H15: 1.091
C3-H16: 1.093
C3-H17: 1.087
C6-H18: 1.090
C6-H19: 1.090
C8-H20: 1.086
C8-H21: 1.088
C8-H22: 1.087

angle: value (degrees)
C1-C2-C3: 110.7
C2-C3-S4: 114.9
C3-S4-S5: 105.5
S4-S5-C6: 104.5
S5-C6-S7: 115.0
C6-S7-C8: 103.6
C6-S7-O9: 106.5
C6-S7-O10: 109.1
C8-S7-O9: 108.5
C8-S7-O10: 107.9
O9-S7-O10: 120.0